## Bond lengths and angles (calculated, gas phase, atoms numbered as in the SMILES, hydrogens last)

### O=Cn1cc(CN[C@H]2CN[C@@H]3CCSC[C@@H]32)nn1

bond: length (Å)
O1=C2: 1.197
C2-N3: 1.403
N3:C4: 1.363
C4:C5: 1.363
C5-C6: 1.498
C6-N7: 1.457
N7-C8: 1.460
C8-C9: 1.552
C9-N10: 1.467
N10-C11: 1.466
C11-C12: 1.520
C12-C13: 1.521
C13-S14: 1.806
S14-C15: 1.804
C15-C16: 1.524
C5:N17: 1.379
N17:N18: 1.287
N18:N3: 1.358
C16-C8: 1.537
C16-C11: 1.540

angle: value (degrees)
O1-C2-N3: 122.6
C2-N3-C4: 129.8
C2-N3-N18: 119.4
C4-N3-N18: 110.7
N3-C4-C5: 104.3
C4-C5-C6: 131.6
C4-C5-N17: 108.1
C6-C5-N17: 120.2
C5-C6-N7: 113.8
C6-N7-C8: 114.0
N7-C8-C9: 109.6
N7-C8-C16: 110.9
C9-C8-C16: 103.8
C8-C9-N10: 108.3

### O=Cn1cc(F)c(F)c1[N+](=O)[O-]

bond: length (Å)
O1=C2: 1.198
C2-N3: 1.421
N3:C4: 1.380
C4:C5: 1.361
C5-F6: 1.320
C5:C7: 1.414
C7-F8: 1.309
C7:C9: 1.375
C9-N10: 1.423
N10=O11: 1.220
N10-O12: 1.228
C9:N3: 1.390

angle: value (degrees)
O1-C2-N3: 120.3
C2-N3-C4: 120.4
C2-N3-C9: 131.1
C4-N3-C9: 108.5
N3-C4-C5: 108.0
C4-C5-F6: 127.1
C4-C5-C7: 108.5
F6-C5-C7: 124.5
C5-C7-F8: 124.8
C5-C7-C9: 107.0
F8-C7-C9: 128.2
C7-C9-N10: 127.0
C7-C9-N3: 107.9
N10-C9-N3: 125.1

### O=Cn1cnnc1O

bond: length (Å)
O1=C2: 1.198
C2-N3: 1.399
N3:C4: 1.387
C4:N5: 1.293
N5:N6: 1.406
N6:C7: 1.289
C7-O8: 1.332
C7:N3: 1.372

angle: value (degrees)
O1-C2-N3: 122.5
C2-N3-C4: 128.7
C2-N3-C7: 128.3
C4-N3-C7: 103.1
N3-C4-N5: 110.7
C4-N5-N6: 107.7
N5-N6-C7: 106.3
N6-C7-O8: 128.0
N6-C7-N3: 112.3
O8-C7-N3: 119.7

### O=Cn1nc2cc(CCO)cnc2n1

bond: length (Å)
O1=C2: 1.190
C2-N3: 1.426
N3:N4: 1.332
N4:C5: 1.337
C5:C6: 1.414
C6:C7: 1.369
C7-C8: 1.500
C8-C9: 1.528
C9-O10: 1.414
C7:C11: 1.443
C11:N12: 1.309
N12:C13: 1.356
C13:N14: 1.336
N14:N3: 1.335
C13:C5: 1.419

angle: value (degrees)
O1-C2-N3: 123.1
C2-N3-N4: 123.3
C2-N3-N14: 118.6
N4-N3-N14: 118.2
N3-N4-C5: 101.8
N4-C5-C6: 131.2
N4-C5-C13: 109.2
C6-C5-C13: 119.6
C5-C6-C7: 115.7
C6-C7-C8: 122.1
C6-C7-C11: 119.4
C8-C7-C11: 118.4
C7-C8-C9: 111.6
C8-C9-O10: 112.3

### O=Cn1ncnc1Br

bond: length (Å)
O1=C2: 1.194
C2-N3: 1.411
N3:N4: 1.367
N4:C5: 1.310
C5:N6: 1.370
N6:C7: 1.304
C7-Br8: 1.845
C7:N3: 1.367

angle: value (degrees)
O1-C2-N3: 124.1
C2-N3-N4: 118.2
C2-N3-C7: 133.1
N4-N3-C7: 108.7
N3-N4-C5: 102.5
N4-C5-N6: 115.5
C5-N6-C7: 102.7
N6-C7-Br8: 125.0
N6-C7-N3: 110.7
Br8-C7-N3: 124.4

### O=Cn1nnc([C@H](O)c2ccccc2)n1

bond: length (Å)
O1=C2: 1.189
C2-N3: 1.423
N3:N4: 1.336
N4:N5: 1.293
N5:C6: 1.366
C6-C7: 1.498
C7-O8: 1.408
C7-C9: 1.523
C9:C10: 1.390
C10:C11: 1.393
C11:C12: 1.389
C12:C13: 1.392
C13:C14: 1.388
C6:N15: 1.316
N15:N3: 1.334
C14:C9: 1.395

angle: value (degrees)
O1-C2-N3: 123.0
C2-N3-N4: 120.2
C2-N3-N15: 126.0
N4-N3-N15: 113.9
N3-N4-N5: 105.9
N4-N5-C6: 106.5
N5-C6-C7: 121.5
N5-C6-N15: 112.5
C7-C6-N15: 126.0
C6-C7-O8: 109.6
C6-C7-C9: 110.3
O8-C7-C9: 113.5
C7-C9-C10: 120.8
C7-C9-C14: 119.6